Conformers of CC(C)(C)[C@H]1C[C@@H]1/C=C\CC(=O)O (calculated, gas phase, atoms numbered as in the SMILES, hydrogens last, from a machine-learned potential, ±0.1 kcal/mol):

conformer	shape	ΔE (kcal/mol)
1	C1-C2-C5-C6 83°; C6-C7-C8-C9 151°; C8-C9-C10-C11 78°; C9-C10-C11-O12 -101°; C10-C11-O13-H31 -177°	0.00
2	C1-C2-C5-C6 -155°; C6-C7-C8-C9 152°; C8-C9-C10-C11 -80°; C9-C10-C11-O12 104°; C10-C11-O13-H31 177°	0.90
3	C1-C2-C5-C6 85°; C6-C7-C8-C9 150°; C8-C9-C10-C11 -98°; C9-C10-C11-O12 -92°; C10-C11-O13-H31 -176°	1.23
4	C1-C2-C5-C6 -33°; C6-C7-C8-C9 59°; C8-C9-C10-C11 -128°; C9-C10-C11-O12 -1°; C10-C11-O13-H31 180°	2.64